Computed conformers of C=C[C@H](C=O)OC(=O)CCCO (gas phase, atoms numbered as in the SMILES, hydrogens last, ±0.1 kcal/mol):

conformer: shape | relative energy (kcal/mol)
1: C1-C2-C3-C4 119°; C2-C3-C4-O5 72°; C2-C3-O6-C7 -175°; C3-O6-C7-O8 2°; O6-C7-C9-C10 151° | 0.00
2: C1-C2-C3-C4 -104°; C2-C3-C4-O5 -113°; C2-C3-O6-C7 -168°; C3-O6-C7-O8 11°; O6-C7-C9-C10 73° | 1.46
3: C1-C2-C3-C4 -105°; C2-C3-C4-O5 -110°; C2-C3-O6-C7 -170°; C3-O6-C7-O8 6°; O6-C7-C9-C10 -178° | 1.61
4: C1-C2-C3-C4 121°; C2-C3-C4-O5 -120°; C2-C3-O6-C7 -166°; C3-O6-C7-O8 7°; O6-C7-C9-C10 168°; hydrogen bond O12-H···O8 1.89 Å | 1.65
5: C1-C2-C3-C4 -105°; C2-C3-C4-O5 -110°; C2-C3-O6-C7 -171°; C3-O6-C7-O8 7°; O6-C7-C9-C10 86° | 2.08